## Reaction thermochemistry, computed (isolated molecules, 298.15 K, ±3 kJ/mol)

reaction: type; heat of reaction (kJ/mol)
- C#CCC(=NCc1cccs1)OC + ClCl = C#CCC(=NC(Cl)c1cccs1)OC + Cl: chlorination of a saturated carbon; -130.0
- C#CCCC(=NCB(O)O)OC + ClCl = C#CC(Cl)CC(=NCB(O)O)OC + Cl: chlorination of a saturated carbon; -110.8
- C#CCCC(=NCCC=C)OC + Br = C#CCCC(=NCCC(C)Br)OC: addition of hydrogen bromide to the C=C bond; -87.5
- C#CCCC(=NC[Si](C)(C)C)OC + C = C#CCC + COC(C)=NC[Si](C)(C)C: exchange of groups with methane; 8.1
- C#CCCN=C(COC(F)(F)F)OC + C = C#CCCN=C(C)OC + COC(F)(F)F: exchange of groups with methane; 1.0
- C#CCN=C(C)OC + [H][H] = C#CCNC(C)OC: hydrogenation of the C=N bond; -53.4